**Computed conformers (isolated molecules, atoms numbered as in the SMILES, hydrogens last, from a machine-learned potential, ±0.4 kJ/mol)**

**C=C[C@@H](Cc1ccccc1)S/C=C\[Si](C)(C)C**

| conformer | shape | relative energy (kJ/mol) |
| --- | --- | --- |
| 1 | C1-C2-C3-C4 -9°; C2-C3-C4-C5 -173°; C3-C4-C5-C6 80°; C2-C3-S11-C12 -65°; C3-S11-C12-C13 -159° | 0.00 |
| 2 | C1-C2-C3-C4 127°; C2-C3-C4-C5 -174°; C3-C4-C5-C6 -99°; C2-C3-S11-C12 70°; C3-S11-C12-C13 132° | 0.87 |
| 3 | C1-C2-C3-C4 -7°; C2-C3-C4-C5 -176°; C3-C4-C5-C6 74°; C2-C3-S11-C12 149°; C3-S11-C12-C13 160° | 2.81 |
| 4 | C1-C2-C3-C4 123°; C2-C3-C4-C5 -64°; C3-C4-C5-C6 100°; C2-C3-S11-C12 64°; C3-S11-C12-C13 174° | 3.63 |
| 5 | C1-C2-C3-C4 120°; C2-C3-C4-C5 59°; C3-C4-C5-C6 90°; C2-C3-S11-C12 67°; C3-S11-C12-C13 177° | 5.74 |

**C=C[C@@H](Cc1ccccc1)S/C=C\c1ccco1**

| conformer | shape | relative energy (kJ/mol) |
| --- | --- | --- |
| 1 | C1-C2-C3-C4 -9°; C2-C3-C4-C5 -175°; C3-C4-C5-C6 -96°; C2-C3-S11-C12 -65°; C3-S11-C12-C13 -147° | 0.00 |
| 2 | C1-C2-C3-C4 124°; C2-C3-C4-C5 -66°; C3-C4-C5-C6 -75°; C2-C3-S11-C12 62°; C3-S11-C12-C13 172° | 1.14 |
| 3 | C1-C2-C3-C4 122°; C2-C3-C4-C5 -64°; C3-C4-C5-C6 99°; C2-C3-S11-C12 62°; C3-S11-C12-C13 176° | 1.15 |
| 4 | C1-C2-C3-C4 119°; C2-C3-C4-C5 62°; C3-C4-C5-C6 93°; C2-C3-S11-C12 68°; C3-S11-C12-C13 174° | 3.77 |

**C=C[C@@H](Cl)S/C=C\C#N**

| conformer | shape | relative energy (kJ/mol) |
| --- | --- | --- |
| 1 | C1-C2-C3-Cl4 -5°; C2-C3-S5-C6 -60°; C3-S5-C6-C7 176° | 0.00 |
| 2 | C1-C2-C3-Cl4 120°; C2-C3-S5-C6 178°; C3-S5-C6-C7 -174° | 1.77 |
| 3 | C1-C2-C3-Cl4 -8°; C2-C3-S5-C6 168°; C3-S5-C6-C7 -174° | 2.83 |
| 4 | C1-C2-C3-Cl4 117°; C2-C3-S5-C6 -65°; C3-S5-C6-C7 167° | 3.64 |
| 5 | C1-C2-C3-Cl4 123°; C2-C3-S5-C6 62°; C3-S5-C6-C7 174° | 4.00 |

**C=C[C@@H](Cl)S/C=C/C(F)F**

| conformer | shape | relative energy (kJ/mol) |
| --- | --- | --- |
| 1 | C1-C2-C3-Cl4 -4°; C2-C3-S5-C6 -60°; C3-S5-C6-C7 175°; C6-C7-C8-F9 122° | 0.00 |
| 2 | C1-C2-C3-Cl4 120°; C2-C3-S5-C6 180°; C3-S5-C6-C7 -153°; C6-C7-C8-F9 120° | 0.67 |
| 3 | C1-C2-C3-Cl4 116°; C2-C3-S5-C6 -63°; C3-S5-C6-C7 150°; C6-C7-C8-F9 124° | 1.96 |
| 4 | C1-C2-C3-Cl4 -10°; C2-C3-S5-C6 168°; C3-S5-C6-C7 -156°; C6-C7-C8-F9 119° | 2.00 |
| 5 | C1-C2-C3-Cl4 125°; C2-C3-S5-C6 64°; C3-S5-C6-C7 155°; C6-C7-C8-F9 125° | 2.78 |

**C=C[C@@H](Cl)S/C=C\C(F)F**

| conformer | shape | relative energy (kJ/mol) |
| --- | --- | --- |
| 1 | C1-C2-C3-Cl4 120°; C2-C3-S5-C6 178°; C3-S5-C6-C7 -149°; C6-C7-C8-F9 141° | 0.00 |
| 2 | C1-C2-C3-Cl4 -5°; C2-C3-S5-C6 -59°; C3-S5-C6-C7 176°; C6-C7-C8-F9 -122° | 0.71 |
| 3 | C1-C2-C3-Cl4 116°; C2-C3-S5-C6 -62°; C3-S5-C6-C7 145°; C6-C7-C8-F9 101° | 0.76 |
| 4 | C1-C2-C3-Cl4 -135°; C2-C3-S5-C6 -63°; C3-S5-C6-C7 155°; C6-C7-C8-F9 111° | 2.13 |
| 5 | C1-C2-C3-Cl4 119°; C2-C3-S5-C6 176°; C3-S5-C6-C7 -178°; C6-C7-C8-F9 -127° | 2.34 |

**C=C[C@@H](Cl)S/C=C/C1CC1**

| conformer | shape | relative energy (kJ/mol) |
| --- | --- | --- |
| 1 | C1-C2-C3-Cl4 118°; C2-C3-S5-C6 178°; C3-S5-C6-C7 -133°; C6-C7-C8-C9 143° | 0.00 |
| 2 | C1-C2-C3-Cl4 -4°; C2-C3-S5-C6 -58°; C3-S5-C6-C7 134°; C6-C7-C8-C9 146° | 0.49 |
| 3 | C1-C2-C3-Cl4 -8°; C2-C3-S5-C6 165°; C3-S5-C6-C7 127°; C6-C7-C8-C9 146° | 1.68 |
| 4 | C1-C2-C3-Cl4 -10°; C2-C3-S5-C6 -60°; C3-S5-C6-C7 -137°; C6-C7-C8-C9 -97° | 4.23 |
| 5 | C1-C2-C3-Cl4 121°; C2-C3-S5-C6 178°; C3-S5-C6-C7 140°; C6-C7-C8-C9 26° | 6.18 |